Computed conformers (isolated molecules, atoms numbered as in the SMILES, hydrogens last, machine-learned potential, ±0.4 kJ/mol)

**N[C@@H](c1ccnnn1)[C@H]1CN1**

| conformer | shape | energy above the lowest (kJ/mol) |
| --- | --- | --- |
| 1 | H12-N1-C2-C3 79°; N1-C2-C3-C4 17°; N1-C2-C9-C10 -34° | 0.00 |
| 2 | H12-N1-C2-C3 -47°; N1-C2-C3-C4 -145°; N1-C2-C9-C10 91° | 6.05 |
| 3 | H12-N1-C2-C3 -65°; N1-C2-C3-C4 45°; N1-C2-C9-C10 -145° | 6.72 |
| 4 | H12-N1-C2-C3 87°; N1-C2-C3-C4 -155°; N1-C2-C9-C10 -34° | 7.08 |

**N[C@@H](c1nnn[nH]1)C(F)(F)F**

| conformer | shape | energy above the lowest (kJ/mol) |
| --- | --- | --- |
| 1 | H12-N1-C2-C3 179°; N1-C2-C3-N4 -130°; N1-C2-C8-F9 177° | 0.00 |
| 2 | H12-N1-C2-C3 166°; N1-C2-C3-N4 163°; N1-C2-C8-F9 175° | 0.86 |
| 3 | H12-N1-C2-C3 70°; N1-C2-C3-N4 -12°; N1-C2-C8-F9 -180° | 2.45 |
| 4 | H12-N1-C2-C3 147°; N1-C2-C3-N4 -22°; N1-C2-C8-F9 59°; hydrogen bond N1-H···N4 2.25 Å | 2.51 |
| 5 | H12-N1-C2-C3 -51°; N1-C2-C3-N4 -90°; N1-C2-C8-F9 -179° | 5.19 |

**N[C@@H](c1oc2c(c1S)C[C@H](Cl)N2)[N+](=O)[O-]**

| conformer | shape | energy above the lowest (kJ/mol) |
| --- | --- | --- |
| 1 | H16-N1-C2-C3 -175°; N1-C2-C3-O4 40°; C6-C7-S8-H19 -57°; N1-C2-N13-O14 -10° | 0.00 |
| 2 | H16-N1-C2-C3 -54°; N1-C2-C3-O4 -135°; C6-C7-S8-H19 57°; N1-C2-N13-O14 157° | 5.67 |
| 3 | H16-N1-C2-C3 174°; N1-C2-C3-O4 164°; C6-C7-S8-H19 172°; N1-C2-N13-O14 138° | 7.52 |
| 4 | H16-N1-C2-C3 -178°; N1-C2-C3-O4 -148°; C6-C7-S8-H19 176°; N1-C2-N13-O14 41° | 12.72 |